## Calculated isomers of C7H12N2O3 (gas phase, 298.15 K, ±0.2 kcal/mol)

| isomer | ΔH relative to the lowest isomer listed (kcal/mol) |
| --- | --- |
| CC(=O)[C@@]1(N)C[C@H](C)N1C(=O)O | 0.0 |
| CC(=O)[C@@]1(N)C[C@@H](C)N1C(=O)O | 0.9 |